Calculated geometry (gas phase, Å, at the energy minimum):

CC(C)(C)[C@H]1CCN[C@H]2C[C@@H](Cl)C[C@]21C(C)(C)[N+](=O)[O-], C15H27ClN2O2:

47
CC(C)(C)[C@H]1CCN[C@H]2C[C@@H](Cl)C[C@]21C(C)(C)[N+](=O)[O-]
C -1.89 2.11 -0.60
H 2.62 -1.70 2.18
C -0.56 -1.64 -0.40
H 2.46 1.91 -1.77
H 0.64 2.40 -0.47
C 0.10 -1.05 2.59
H 3.13 -0.49 1.01
H -1.35 2.43 -1.48
C 1.69 0.78 2.80
H 0.01 1.08 -2.31
C 0.39 0.61 0.67
C -0.51 -2.21 -1.83
H -1.45 -1.99 0.11
H -2.24 0.71 1.68
N -2.72 0.05 -1.61
H 2.14 -0.32 -2.47
C -0.24 -1.03 -2.76
H -2.76 -0.83 0.99
H -2.91 2.46 -0.68
H 0.30 -2.02 0.13
C 1.11 -0.22 1.79
H 2.05 -1.78 0.51
H 1.84 2.24 0.77
H -1.15 -0.75 -3.28
H -0.68 -0.40 3.00
H 0.51 -1.27 -3.52
H 0.60 -1.52 3.43
N 1.67 -0.06 -1.62
C 0.24 0.11 -1.86
C 1.29 1.68 0.02
H 0.94 1.50 3.13
H 2.55 1.33 2.41
H -1.42 -2.72 -2.09
H -3.71 0.63 0.71
H -0.39 -1.83 2.01
C -1.90 0.59 -0.44
H 2.04 0.23 3.69
O -2.83 0.74 -2.61
H -0.32 1.19 1.27
C -0.46 -0.09 -0.48
Cl 0.77 -3.47 -1.96
C 2.26 1.13 -1.03
C -2.70 0.24 0.81
H 3.22 0.85 -0.58
C 2.29 -1.10 1.33
H -1.45 2.56 0.28
O -3.21 -1.07 -1.49

Rotational constants (GHz): 0.381, 0.320, 0.249

CC(C)(C)[C@H]1CCN[C@H]2C[C@@H](Cl)C[C@@]21C(C)(C)[N+](=O)[O-], C15H27ClN2O2:

47
CC(C)(C)[C@H]1CCN[C@H]2C[C@@H](Cl)C[C@@]21C(C)(C)[N+](=O)[O-]
H -1.66 1.90 -0.07
H 0.44 0.30 2.34
H 2.87 0.46 0.81
H -0.99 0.35 -2.30
H -1.05 2.08 -1.93
H -2.02 -2.65 1.49
H -2.50 -0.01 -1.07
C -1.33 -1.75 -0.37
H -0.91 -3.68 0.58
H 1.20 2.41 2.99
Cl -0.86 4.22 1.10
C 1.02 0.80 1.56
H 0.72 3.23 -0.66
H -1.77 0.84 1.30
O 1.42 -0.58 -2.58
H 3.06 -1.77 1.40
O 2.88 0.24 -1.24
H 1.56 2.93 1.36
C 0.67 1.12 -1.09
C -0.21 -0.98 0.41
H -1.74 -2.93 -2.11
C 1.39 2.47 -1.03
C -0.93 -2.30 -1.74
C 2.10 -1.28 1.53
N 2.30 0.16 1.59
H 0.08 1.47 -3.13
C 0.93 2.27 1.95
H 1.61 -1.79 -0.52
H -1.11 2.52 2.64
H -0.73 -1.54 -2.48
H -0.04 -2.93 -1.67
C -1.09 1.46 0.74
H -0.60 -1.01 1.43
N 1.74 0.17 -1.68
C -0.56 2.56 1.70
H -2.56 -3.48 0.04
H -3.37 -1.53 -1.04
H 0.89 -2.81 0.68
C 1.12 -1.77 0.46
C -2.62 -0.93 -0.51
C -0.40 1.25 -2.17
C -1.72 -2.96 0.49
H 1.69 2.74 -2.04
C 0.11 0.57 0.29
H 2.28 2.43 -0.42
H 1.71 -1.59 2.51
H -3.04 -0.68 0.46

Rotational constants (GHz): 0.424, 0.273, 0.250